Isomers of C6H11ClO2 (computed, gas phase, 298.15 K, from a machine-learned potential, ±0.4 kcal/mol)

{"isomer": "OC[C@H]1CCC[C@H](Cl)O1", "enthalpy_above_the_lowest_of_these_kcal_per_mol": 0.0}
{"isomer": "CO[C@H]1CCC[C@H](Cl)O1", "enthalpy_above_the_lowest_of_these_kcal_per_mol": 5.5}